# Deprotonation enthalpies, calculated (gas phase, 298.15 K, from a machine-learned potential, ±0.5 kcal/mol)

## C=CC(CCl)S(C)=O

| ion formed | atom | deprotonation enthalpy (kcal/mol) |
| --- | --- | --- |
| C=CC(CCl)S([CH2-])=O | C | 366.1 |

## C=CC(CN)S(C)=O

| ion formed | atom | deprotonation enthalpy (kcal/mol) |
| --- | --- | --- |
| C=C[C-](CN)S(C)=O | C | 357.2 |
| C=CC(CN)S([CH2-])=O | C | 369.8 |
| C=CC(C[NH-])S(C)=O | N | 381.6 |

## C=CC(COC)S(C)=O

| ion formed | atom | deprotonation enthalpy (kcal/mol) |
| --- | --- | --- |
| C=C[C-](COC)S(C)=O | C | 357.6 |
| C=CC(COC)S([CH2-])=O | C | 372.5 |